**Effects of one substituent (calculated, isolated molecules, 298.15 K, from a machine-learned potential, ±2 kJ/mol)**

Bond dissociation enthalpy:

substituent	molecule	product	bond dissociation enthalpy (kJ/mol)
4-methylphenyl	Cc1ccc(CC(F)CN)cc1	[CH2]C(F)Cc1ccc(C)cc1 + [NH2]	365
H	CC(F)CN	[CH2]C(C)F + [NH2]	366
ethynyl	C#CCC(F)CN	C#CCC([CH2])F + [NH2]	366
trifluoromethoxy	NCC(F)COC(F)(F)F	[NH2] + [CH2]C(F)COC(F)(F)F	367
difluoromethyl	NCC(F)CC(F)F	[NH2] + [CH2]C(F)CC(F)F	367

substituent	molecule	product	bond dissociation enthalpy (kJ/mol)
fluoro	OCc1ccc(F)cc1	OCc1[c]cc(F)cc1 + [H]	469
isopropyl	CC(C)c1ccc(CO)cc1	CC(C)c1c[c]c(CO)cc1 + [H]	471
nitrooxy	O=[N+]([O-])Oc1ccc(CO)cc1	O=[N+]([O-])Oc1c[c]c(CO)cc1 + [H]	473
cyclopropyl	OCc1ccc(C2CC2)cc1	OCc1[c]cc(C2CC2)cc1 + [H]	473
nitro	O=[N+]([O-])c1ccc(CO)cc1	O=[N+]([O-])c1c[c]c(CO)cc1 + [H]	474

Proton affinity:

substituent	molecule	product	proton affinity (kJ/mol)
methylsulfonyl	CS(=O)(=O)c1cncc(Cc2ccccc2)c1	CS(=O)(=O)c1c[nH+]cc(Cc2ccccc2)c1	921
mercapto	Sc1cncc(Cc2ccccc2)c1	Sc1c[nH+]cc(Cc2ccccc2)c1	948
methoxy	COc1cncc(Cc2ccccc2)c1	COc1c[nH+]cc(Cc2ccccc2)c1	965
isopropyl	CC(C)c1cncc(Cc2ccccc2)c1	CC(C)c1c[nH+]cc(Cc2ccccc2)c1	971
hydroxymethyl	OCc1cncc(Cc2ccccc2)c1	OCc1c[nH+]cc(Cc2ccccc2)c1	971